## Enthalpies of isomers of C14H20O2, calculated (gas phase, 298.15 K, machine-learned potential, ±3 kJ/mol)

isomer: enthalpy above the lowest of these (kJ/mol)
CCCC[C@H](CCc1ccccc1)C(=O)O: 0
CC(C)(C)COC(=O)CCc1ccccc1: 10
CC(C)(C)[C@H](O)CC(=O)Cc1ccccc1: 51
COc1ccc([C@H](C=O)CC(C)(C)C)cc1: 122
COc1ccc([C@H](O)/C=C/C(C)(C)C)cc1: 160